Electron affinities of radicals, computed (gas phase, 298.15 K, ±0.5 kcal/mol)

| radical | anion | electron affinity (kcal/mol) |
| --- | --- | --- |
| CC(=O)CC[C](N)C#N | CC(=O)CC[C-](N)C#N | 23.5 |
| [NH]C1CCC(Cc2ccccc2)C1 | [NH-]C1CCC(Cc2ccccc2)C1 | 25.4 |
| CN(C)C1CO[C](S(C)(=O)=O)C1 | CN(C)C1CO[C-](S(C)(=O)=O)C1 | 36.6 |
| CC(=O)CCC([NH])C#N | CC(=O)CCC([NH-])C#N | 44.5 |
| CC(C)(C[O])C1CC1 | CC(C)(C[O-])C1CC1 | 46.1 |
| CSC(C)CC[S] | CSC(C)CC[S-] | 49.0 |
| CSCOc1cccc(C[O])c1 | CSCOc1cccc(C[O-])c1 | 52.5 |
| [CH2]S(=O)(=O)C1CC(N(C)C)CO1 | [CH2-]S(=O)(=O)C1CC(N(C)C)CO1 | 52.8 |
| CC(=O)[CH]CC(N)C#N | CC(=O)[CH-]CC(N)C#N | 54.4 |
| [CH2]C(=O)CCC(N)C#N | [CH2-]C(=O)CCC(N)C#N | 57.3 |
| C[Si](C)(C)CC(=O)[CH]C(O)CO | C[Si](C)(C)CC(=O)[CH-]C(O)CO | 57.6 |
| C[Si](C)(C)CC(=O)CC(O)C[O] | C[Si](C)(C)CC(=O)CC(O)C[O-] | 61.8 |
| C[Si](C)(C)[CH]C(=O)CC(O)CO | C[Si](C)(C)[CH-]C(=O)CC(O)CO | 65.1 |